# Effects of one substituent, computed (isolated molecules, 298.15 K, from a machine-learned potential, ±0.5 kcal/mol)

## Bond dissociation enthalpy

| substituent | molecule | product | bond dissociation enthalpy (kcal/mol) |
| --- | --- | --- | --- |
| phenyl | CN(C)C1CCN(c2ccccc2)CC1 | CN(C)C1C[CH]N(c2ccccc2)CC1 + [H] | 85.5 |
| isopropyl | CC(C)N1CCC(N(C)C)CC1 | CC(C)N1[CH]CC(N(C)C)CC1 + [H] | 89.5 |
| vinyl | C=CN1CCC(N(C)C)CC1 | C=CN1[CH]CC(N(C)C)CC1 + [H] | 91.0 |
| carbamoyl | CN(C)C1CCN(C(N)=O)CC1 | CN(C)C1C[CH]N(C(N)=O)CC1 + [H] | 91.6 |
| acetyl | CC(=O)N1CCC(N(C)C)CC1 | CC(=O)N1[CH]CC(N(C)C)CC1 + [H] | 91.9 |
| methyl | CN1CCC(N(C)C)CC1 | CN1[CH]CC(N(C)C)CC1 + [H] | 92.0 |
| dimethylamino | CN(C)C1CCN(N(C)C)CC1 | CN(C)C1C[CH]N(N(C)C)CC1 + [H] | 92.0 |
| benzyl | CN(C)C1CCN(Cc2ccccc2)CC1 | CN(C)C1C[CH]N(Cc2ccccc2)CC1 + [H] | 92.1 |
| aminomethyl | CN(C)C1CCN(CN)CC1 | CN(C)C1C[CH]N(CN)CC1 + [H] | 92.1 |
| cyclopropyl | CN(C)C1CCN(C2CC2)CC1 | CN(C)C1C[CH]N(C2CC2)CC1 + [H] | 92.4 |
| nitro | CN(C)C1CCN([N+](=O)[O-])CC1 | CN(C)C1C[CH]N([N+](=O)[O-])CC1 + [H] | 92.7 |
| formyl | CN(C)C1CCN(C=O)CC1 | CN(C)C1C[CH]N(C=O)CC1 + [H] | 93.2 |
| ethynyl | C#CN1CCC(N(C)C)CC1 | C#CN1[CH]CC(N(C)C)CC1 + [H] | 93.3 |
| methoxycarbonyl | COC(=O)N1CCC(N(C)C)CC1 | COC(=O)N1[CH]CC(N(C)C)CC1 + [H] | 93.4 |
| mercapto | CN(C)C1CCN(S)CC1 | CN(C)C1C[CH]N(S)CC1 + [H] | 93.6 |
| carboxy | CN(C)C1CCN(C(=O)O)CC1 | CN(C)C1C[CH]N(C(=O)O)CC1 + [H] | 93.8 |
| methylsulfonyl | CN(C)C1CCN(S(C)(=O)=O)CC1 | CN(C)C1C[CH]N(S(C)(=O)=O)CC1 + [H] | 94.4 |
| cyano | CN(C)C1CCN(C#N)CC1 | CN(C)C1C[CH]N(C#N)CC1 + [H] | 94.5 |
| methoxy | CON1CCC(N(C)C)CC1 | CON1[CH]CC(N(C)C)CC1 + [H] | 95.0 |
| hydroxy | CN(C)C1CCN(O)CC1 | CN(C)C1C[CH]N(O)CC1 + [H] | 95.1 |

| substituent | molecule | product | bond dissociation enthalpy (kcal/mol) |
| --- | --- | --- | --- |
| phenyl | OCCCCCc1ccccc1 | OCCCC[CH]c1ccccc1 + [H] | 88.0 |
| formyl | O=CCCCCCO | O=C[CH]CCCCO + [H] | 88.7 |
| ethynyl | C#CCCCCCO | C#C[CH]CCCCO + [H] | 89.1 |
| dimethylamino | CN(C)CCCCCO | CN(C)[CH]CCCCO + [H] | 93.4 |
| mercapto | OCCCCCS | OCCCC[CH]S + [H] | 94.1 |
| carbamoyl | NC(=O)CCCCCO | NC(=O)[CH]CCCCO + [H] | 94.2 |
| methoxy | COCCCCCO | CO[CH]CCCCO + [H] | 94.5 |
| hydroxy | OCCCCCO | O[CH]CCCCO + [H] | 95.7 |
| acetamido | CC(=O)NCCCCCO | CC(=O)N[CH]CCCCO + [H] | 96.1 |
| nitro | O=[N+]([O-])CCCCCO | O=[N+]([O-])[CH]CCCCO + [H] | 96.7 |
| cyclopropyl | OCCCCCC1CC1 | OCCCC[CH]C1CC1 + [H] | 97.0 |
| hydroxymethyl | OCCCCCCO | OC[CH]CCCCO + [H] | 98.2 |
| aminomethyl | NCCCCCCO | NC[CH]CCCCO + [H] | 98.3 |
| methyl | CCCCCCO | C[CH]CCCCO + [H] | 98.7 |
| bromo | OCCCCCBr | OCCCC[CH]Br + [H] | 98.8 |
| methylsulfonyl | CS(=O)(=O)CCCCCO | CS(=O)(=O)[CH]CCCCO + [H] | 98.8 |
| isopropyl | CC(C)CCCCCO | CC(C)[CH]CCCCO + [H] | 98.9 |
| tert-butyl | CC(C)(C)CCCCCO | CC(C)(C)[CH]CCCCO + [H] | 99.4 |
| acetoxy | CC(=O)OCCCCCO | CC(=O)O[CH]CCCCO + [H] | 100.4 |
| trifluoromethyl | OCCCCCC(F)(F)F | OCCCC[CH]C(F)(F)F + [H] | 102.0 |

## Deprotonation enthalpy

| substituent | molecule | product | deprotonation enthalpy (kcal/mol) |
| --- | --- | --- | --- |
| acetamido | CC(=O)CC(C)CNC(C)=O | CC(=O)[CH-]C(C)CNC(C)=O | 349.0 |
| nitro | CC(=O)CC(C)C[N+](=O)[O-] | CC(=O)[CH-]C(C)C[N+](=O)[O-] | 352.9 |
| hydroxy | CC(=O)CC(C)CO | CC(=O)[CH-]C(C)CO | 354.1 |
| trifluoromethyl | CC(=O)CC(C)CC(F)(F)F | CC(=O)[CH-]C(C)CC(F)(F)F | 357.1 |
| aminomethyl | CC(=O)CC(C)CCN | CC(=O)[CH-]C(C)CCN | 358.3 |
| formyl | CC(=O)CC(C)CC=O | CC(=O)[CH-]C(C)CC=O | 358.6 |
| mercapto | CC(=O)CC(C)CS | CC(=O)[CH-]C(C)CS | 359.3 |
| acetoxy | CC(=O)CC(C)COC(C)=O | CC(=O)[CH-]C(C)COC(C)=O | 360.3 |
| benzyl | CC(=O)CC(C)CCc1ccccc1 | CC(=O)[CH-]C(C)CCc1ccccc1 | 360.3 |
| ethynyl | C#CCC(C)CC(C)=O | C#CCC(C)[CH-]C(C)=O | 361.3 |
| phenyl | CC(=O)CC(C)Cc1ccccc1 | CC(=O)[CH-]C(C)Cc1ccccc1 | 361.3 |
| amino | CC(=O)CC(C)CN | CC(=O)[CH-]C(C)CN | 361.4 |
| isopropyl | CC(=O)CC(C)CC(C)C | CC(=O)[CH-]C(C)CC(C)C | 362.1 |
| ethyl | CCCC(C)CC(C)=O | CCCC(C)[CH-]C(C)=O | 363.1 |
| methoxy | COCC(C)CC(C)=O | COCC(C)[CH-]C(C)=O | 363.3 |
| vinyl | C=CCC(C)CC(C)=O | C=CCC(C)[CH-]C(C)=O | 363.6 |
| cyclopropyl | CC(=O)CC(C)CC1CC1 | CC(=O)[CH-]C(C)CC1CC1 | 364.2 |
| methyl | CCC(C)CC(C)=O | CCC(C)[CH-]C(C)=O | 364.6 |
| dimethylamino | CC(=O)CC(C)CN(C)C | CC(=O)[CH-]C(C)CN(C)C | 365.6 |
| H | CC(=O)CC(C)C | CC(=O)[CH-]C(C)C | 366.2 |